Effects of one substituent (calculated, isolated molecules, 298.15 K, from a machine-learned potential, ±0.02 eV):

Addition of hydrogen cyanide to the carbonyl group with C#N

| substituent | molecule | product | reaction enthalpy (eV) |
| --- | --- | --- | --- |
| amino | NCCCC=O | N#CC(O)CCCN | -0.800 |
| dimethylamino | CN(C)CCCC=O | CN(C)CCCC(O)C#N | -0.742 |
| formyl | O=CCCCC=O | N#CC(O)CCCC=O | -0.652 |
| acetoxy | CC(=O)OCCCC=O | CC(=O)OCCCC(O)C#N | -0.588 |
| benzyl | O=CCCCCc1ccccc1 | N#CC(O)CCCCc1ccccc1 | -0.575 |
| isopropyl | CC(C)CCCC=O | CC(C)CCCC(O)C#N | -0.561 |
| propynyl | CC#CCCCC=O | CC#CCCCC(O)C#N | -0.557 |
| dimethylphosphino | CP(C)CCCC=O | CP(C)CCCC(O)C#N | -0.555 |
| methylsulfonyl | CS(=O)(=O)CCCC=O | CS(=O)(=O)CCCC(O)C#N | -0.550 |
| 4-fluorophenyl | O=CCCCc1ccc(F)cc1 | N#CC(O)CCCc1ccc(F)cc1 | -0.549 |
| 4-nitrophenyl | O=CCCCc1ccc([N+](=O)[O-])cc1 | N#CC(O)CCCc1ccc([N+](=O)[O-])cc1 | -0.548 |
| mercapto | O=CCCCS | N#CC(O)CCCS | -0.527 |

Deprotonation enthalpy

| substituent | molecule | product | deprotonation enthalpy (eV) |
| --- | --- | --- | --- |
| nitro | C#CCC(N)C[N+](=O)[O-] | C#CCC(N)[CH-][N+](=O)[O-] | 15.119 |
| formyl | C#CCC(N)CC=O | C#CCC(N)[CH-]C=O | 15.502 |
| acetyl | C#CCC(N)CC(C)=O | C#CCC(N)[CH-]C(C)=O | 15.612 |
| methylsulfonyl | C#CCC(N)CS(C)(=O)=O | C#CCC(N)[CH-]S(C)(=O)=O | 15.681 |
| carboxy | C#CCC(N)CC(=O)O | C#CCC(N)[CH-]C(=O)O | 15.785 |
| methoxycarbonyl | C#CCC(N)CC(=O)OC | C#CCC(N)[CH-]C(=O)OC | 15.855 |
| cyano | C#CCC(N)CC#N | C#CCC(N)[CH-]C#N | 15.923 |
| carbamoyl | C#CCC(N)CC(N)=O | C#CCC(N)[CH-]C(N)=O | 16.006 |

Proton affinity

| substituent | molecule | product | proton affinity (eV) |
| --- | --- | --- | --- |
| cyano | N#CN1CCCC1 | N#C[NH+]1CCCC1 | 8.377 |
| nitro | O=[N+]([O-])N1CCCC1 | O=[N+]([O-])[NH+]1CCCC1 | 8.522 |
| fluoro | FN1CCCC1 | F[NH+]1CCCC1 | 9.044 |
| ethynyl | C#CN1CCCC1 | C#C[NH+]1CCCC1 | 9.153 |
| mercapto | SN1CCCC1 | S[NH+]1CCCC1 | 9.349 |
| methylthio | CSN1CCCC1 | CS[NH+]1CCCC1 | 9.671 |
| acetamido | CC(=O)NN1CCCC1 | CC(=O)N[NH+]1CCCC1 | 9.741 |
| phenyl | c1ccc(N2CCCC2)cc1 | c1ccc([NH+]2CCCC2)cc1 | 9.776 |
| H | C1CCNC1 | C1CC[NH2+]C1 | 9.844 |
| hydroxymethyl | OCN1CCCC1 | OC[NH+]1CCCC1 | 9.865 |
| cyclopropyl | C1CCN(C2CC2)C1 | C1CC[NH+](C2CC2)C1 | 9.971 |
| isopropyl | CC(C)N1CCCC1 | CC(C)[NH+]1CCCC1 | 10.169 |